Computed electron affinities of radicals (isolated molecules, 298.15 K, machine-learned potential, ±2 kJ/mol)

| radical | anion | electron affinity (kJ/mol) |
| --- | --- | --- |
| NC[C](N)C(=O)NCO | NC[C-](N)C(=O)NCO | 117 |
| [NH]C(CN)C(=O)NCO | [NH-]C(CN)C(=O)NCO | 182 |
| NCC(N)C(=O)NC[O] | NCC(N)C(=O)NC[O-] | 238 |
| [S]c1cnccc1Br | [S-]c1cnccc1Br | 278 |
| NCC(N)C(=O)[N]CO | NCC(N)C(=O)[N-]CO | 311 |